Geometry, computed (isolated molecules, Å, at the energy minimum)

20
C5H11NO3
H -0.02 2.17 0.50
C 0.75 0.95 -2.13
H 0.23 1.90 -2.01
O 1.41 0.57 -0.93
H 1.22 -0.06 0.93
H 1.40 -1.95 -1.30
H -1.40 -1.02 1.41
O -0.14 -1.03 -0.25
C 0.55 0.15 0.09
H 1.53 1.07 -2.88
H 1.33 -2.32 0.44
N -1.53 -0.29 2.10
C -0.49 1.19 0.47
O -1.30 1.90 2.61
H 0.05 0.19 -2.46
H 0.11 -3.00 -0.66
H -2.00 -0.47 2.96
C 0.73 -2.13 -0.45
C -1.14 0.98 1.83
H -1.28 1.20 -0.28
SMILES: COC(CC(N)=O)OC

18
C8H9N
N 0.62 -1.20 2.17
C -0.50 -0.67 1.39
C 1.10 0.07 -0.39
H 1.91 -0.12 0.31
C -0.20 -0.20 0.01
H 0.60 0.94 2.43
H -2.26 -0.19 -0.58
H -1.81 0.65 -2.86
C -0.01 0.06 2.58
H 2.38 0.75 -1.97
H -1.46 -1.17 1.50
H 0.52 1.13 -3.55
C 1.36 0.55 -1.67
H -0.63 0.07 3.47
C 0.32 0.77 -2.56
C -1.25 0.02 -0.89
H 0.30 -1.95 2.76
C -0.99 0.49 -2.17
SMILES: c1ccc([C@@H]2CN2)cc1

20
C7H11FO
H -1.56 -0.49 -2.21
H 2.83 -1.38 -1.82
H -2.57 -0.15 2.33
C -0.93 0.00 -1.47
C -1.78 0.95 0.67
H -0.80 1.04 -1.75
H -1.73 1.34 2.77
F 1.69 1.11 -1.57
H -1.73 -1.11 0.26
H 1.05 0.25 0.11
O 0.33 -0.69 -1.56
C 3.19 -1.25 0.25
H 2.88 -0.82 1.20
C 1.35 -0.07 -0.89
H -3.34 1.42 2.07
H 4.05 -1.90 0.26
C -2.39 0.88 2.03
H -1.55 1.94 0.29
C -1.52 -0.10 -0.10
C 2.53 -0.97 -0.87
SMILES: C=C[C@@H](F)OC/C=C/C

33
C14H18O
C -0.69 2.17 -1.08
C 1.24 0.74 -0.31
C -0.79 -2.60 1.59
H -1.44 -4.65 1.62
H -1.35 1.59 -0.44
H -0.66 0.79 1.68
H -0.99 -4.01 3.20
C 1.54 1.85 0.65
C 0.92 3.03 0.64
H 0.84 -1.19 -3.53
H 1.21 3.79 1.37
C 0.00 0.22 -2.48
H -1.28 2.49 -1.94
C 0.84 -1.73 0.02
C 0.54 -0.42 0.38
H -0.53 0.69 -3.31
C 0.19 -2.80 0.61
H 1.18 1.92 -2.08
H -1.83 -1.11 2.71
C -0.17 3.39 -0.32
O 1.14 -0.49 -2.96
C -1.47 -3.76 2.25
H -0.69 -0.46 -1.97
H 2.30 1.66 1.40
H -0.99 3.88 0.21
H 0.21 4.13 -1.03
C 0.48 1.30 -1.53
C -0.43 -0.22 1.36
H -2.51 -3.53 2.47
H 0.44 -3.81 0.31
H 1.59 -1.91 -0.75
H 2.19 0.35 -0.69
C -1.08 -1.29 1.95
SMILES: Cc1ccc([C@@H]2C=CCC[C@@H]2CO)cc1